**Computed conformers (gas phase, atoms numbered as in the SMILES, hydrogens last, ±0.4 kJ/mol)**

C1CN[C@H]2CCCOC[C@H]2C1:

conformer	shape	relative energy (kJ/mol)
1	C5 on C4 axial; C9 on C10 equatorial	0.0
2	differs in other angles	9.2
3	differs in other angles	13.2
4	differs in other angles	13.6
5	differs in other angles	27.1

C1CN[C@H]2CCCOC[C@@H]2C1:

conformer	shape	relative energy (kJ/mol)
1	C5 on C4 equatorial; C9 on C10 equatorial	0.0
2	differs in other angles	17.2
3	differs in other angles	23.7
4	differs in other angles	26.3

C1CN[C@H]2CCN[C@H]3CCOC[C@H]3[C@H]2C1:

conformer	shape	relative energy (kJ/mol)
1	differs in other angles	0.0
2	differs in other angles	2.6
3	differs in other angles	21.7
4	differs in other angles	24.4
5	differs in other angles	28.3

C1CN[C@H]2CCN[C@@H]3CCOC[C@H]3[C@H]2C1:

conformer	shape	relative energy (kJ/mol)
1	hydrogen bond N3-H···N7 2.21 Å	0.0
2	differs in other angles	10.2
3	differs in other angles	28.0